## Bond strengths, calculated (isolated molecules, 298.15 K, from a machine-learned potential, ±0.5 kcal/mol)

### Clc1ccnnc1

bond,radicals formed,bond dissociation enthalpy (kcal/mol)
C-Cl,[Cl] (chlorine atom) + [c]1ccnnc1,94.4
C-H,Clc1[c]cnnc1 + [H] (hydrogen atom),113.3
C-H,Clc1c[c]nnc1 + [H] (hydrogen atom),109.1
C-H,Clc1[c]nncc1 + [H] (hydrogen atom),110.0

### NC(=O)CCCCCC(N)=O

bond,radicals formed,bond dissociation enthalpy (kcal/mol)
C-N,[NH2] (amino radical) + NC(=O)CCCCC[C]=O,101.1
C-C,N[C]=O + [CH2]CCCCC(N)=O,90.8
C-C,[CH2]C(N)=O + [CH2]CCCC(N)=O,89.7
C-C,[CH2]CC(N)=O + [CH2]CCC(N)=O,93.0
N-H,[NH]C(=O)CCCCCC(N)=O + [H] (hydrogen atom),112.6
C-H,NC(=O)[CH]CCCCC(N)=O + [H] (hydrogen atom),98.2
C-H,NC(=O)C[CH]CCCC(N)=O + [H] (hydrogen atom),97.9
C-H,NC(=O)CC[CH]CCC(N)=O + [H] (hydrogen atom),98.1